Computed vibrations (gas phase, harmonic)

Nc1ccc([C@H]2O[C@H]2CC(=O)O)cc1, C10H11NO3

Vibrational wavenumbers, cm⁻¹: 22, 32, 39, 82, 125, 183, 205, 277, 318, 341, 381, 387, 414, 433, 490, 516, 545, 587, 632, 641, 649, 664, 724, 781, 833, 837, 845, 854, 890, 921, 955, 979, 990, 1034, 1055, 1093, 1104, 1143, 1153, 1170, 1194, 1224, 1241, 1283, 1304, 1305, 1333, 1354, 1392, 1422, 1461, 1467, 1495, 1564, 1632, 1658, 1676, 1812, 3068, 3112, 3127, 3150, 3170, 3172, 3186, 3201, 3567, 3670, 3769
Zero-point energy: 124.9 kcal/mol
Entropy at 298.15 K (vibrations below 60 cm^-1 counted as 60): 470.6 J/(mol K)
Rotational constants (GHz): 1.049, 0.452, 0.378

Nc1ccc([C@H]2O[C@@H]2CC(=O)O)cc1, C10H11NO3

Vibrational wavenumbers, cm⁻¹: 32, 34, 48, 82, 92, 173, 190, 268, 280, 334, 371, 394, 416, 420, 503, 523, 562, 570, 632, 641, 648, 669, 738, 777, 824, 830, 844, 865, 892, 934, 955, 977, 979, 1033, 1079, 1093, 1121, 1135, 1144, 1173, 1194, 1234, 1246, 1270, 1306, 1308, 1326, 1356, 1370, 1418, 1452, 1467, 1510, 1565, 1636, 1658, 1677, 1823, 3052, 3118, 3119, 3151, 3166, 3173, 3183, 3196, 3566, 3668, 3768
Zero-point energy: 124.7 kcal/mol
Entropy at 298.15 K (vibrations below 60 cm^-1 counted as 60): 476.1 J/(mol K)
Rotational constants (GHz): 2.504, 0.252, 0.240

CO[C@@H]1C[C@H](C(=O)Nc2ccc3sncc3c2)C1, C13H14N2O2S

Vibrational wavenumbers, cm⁻¹: 22, 36, 56, 62, 103, 133, 148, 178, 204, 205, 236, 278, 291, 349, 354, 384, 428, 440, 459, 480, 518, 546, 588, 628, 709, 715, 720, 730, 744, 762, 788, 812, 836, 843, 856, 860, 901, 902, 952, 968, 994, 996, 1012, 1059, 1080, 1096, 1102, 1134, 1176, 1177, 1188, 1194, 1212, 1251, 1269, 1271, 1275, 1283, 1298, 1312, 1341, 1346, 1362, 1386, 1439, 1461, 1463, 1481, 1484, 1500, 1517, 1531, 1578, 1645, 1662, 1748, 3014, 3041, 3071, 3078, 3081, 3129, 3137, 3145, 3146, 3169, 3191, 3198, 3252, 3483
Zero-point energy: 159.7 kcal/mol
Entropy at 298.15 K (vibrations below 60 cm^-1 counted as 60): 533.9 J/(mol K)
Rotational constants (GHz): 0.834, 0.190, 0.160